## Cube of single atoms of H and O, H16O2, computed

Start (Å):
H 0.84 0.08 0.05
H 1.62 -0.06 -0.00
H 1.69 0.74 0.08
H 1.78 1.74 0.08
H 1.10 1.83 -0.08
H 0.27 1.77 0.08
H 0.07 1.16 0.08
H 0.12 -0.04 1.29
H 1.21 -0.06 1.89
H 1.81 0.25 1.82
H 1.76 1.25 1.74
H 1.61 1.86 1.72
H 0.75 1.70 1.78
H -0.04 1.74 1.76
H 0.07 0.78 1.83
O 1.81 -0.17 0.87
H 1.76 1.73 0.86
O -0.07 1.78 1.01

Relaxed: 2 H2O and 6 H2
Energy released: 4687 kJ/mol, ±2%

Relaxed positions (Å):
H -0.41 -0.54 -1.52
H 2.19 -0.88 0.49
H 1.36 0.34 0.91
H 2.89 2.54 -0.74
H 0.21 3.19 -2.37
H 0.12 2.89 -1.70
H -0.30 0.13 -1.24
H -1.47 -0.44 2.36
H 1.57 -0.41 4.54
H 1.71 -0.49 3.82
H 2.75 1.89 2.60
H 2.80 2.59 2.85
H 0.73 2.55 1.27
H -0.51 1.68 1.45
H -0.75 -0.59 2.27
O 1.96 -0.34 1.25
H 3.15 2.09 -0.21
O 0.19 1.89 0.83